Bond dissociation enthalpy by substituent, computed (isolated molecules, 298.15 K, machine-learned potential, ±2 kJ/mol)

substituent	molecule	product	bond dissociation enthalpy (kJ/mol)
H	CC(=O)N1CCNCC1	CC(=O)N1[CH]CNCC1 + [H]	389.7
chloro	CC(=O)N1CCN(Cl)CC1	CC(=O)N1[CH]CN(Cl)CC1 + [H]	389.7
mercapto	CC(=O)N1CCN(S)CC1	CC(=O)N1[CH]CN(S)CC1 + [H]	389.9
trifluoromethyl	CC(=O)N1CCN(C(F)(F)F)CC1	CC(=O)N1[CH]CN(C(F)(F)F)CC1 + [H]	390.9
formyl	CC(=O)N1CCN(C=O)CC1	CC(=O)N1[CH]CN(C=O)CC1 + [H]	391.9
bromo	CC(=O)N1CCN(Br)CC1	CC(=O)N1[CH]CN(Br)CC1 + [H]	392.0
acetyl	CC(=O)N1CCN(C(C)=O)CC1	CC(=O)N1[CH]CN(C(C)=O)CC1 + [H]	393.6
methylthio	CSN1CCN(C(C)=O)CC1	CSN1C[CH]N(C(C)=O)CC1 + [H]	394.5
cyclopropyl	CC(=O)N1CCN(C2CC2)CC1	CC(=O)N1[CH]CN(C2CC2)CC1 + [H]	394.7
fluoro	CC(=O)N1CCN(F)CC1	CC(=O)N1[CH]CN(F)CC1 + [H]	395.6
amino	CC(=O)N1CCN(N)CC1	CC(=O)N1[CH]CN(N)CC1 + [H]	396.6
dimethylamino	CC(=O)N1CCN(N(C)C)CC1	CC(=O)N1[CH]CN(N(C)C)CC1 + [H]	404.7